# Computed enthalpies of isomers (isolated molecules, 298.15 K)

## C9H14OS (±0.2 kcal/mol)

isomer	relative enthalpy (kcal/mol)
C=C[C@H](OC)S/C=C/C1CC1	0.0
C=C[C@H](OC)S/C=C\C1CC1	0.7

## C15H13FN2O2S2 (±0.3 kcal/mol)

isomer	relative enthalpy (kcal/mol)
CCO[C@H]1CO[C@H](C#Cc2csnc2F)c2cncc(S)c21	0.0
CCO[C@H]1CO[C@@H](C#Cc2csnc2F)c2cncc(S)c21	0.6

## C6H14OSi (±0.4 kcal/mol)

isomer	relative enthalpy (kcal/mol)
C[Si](C)(C)CCC=O	10.2
CC(=O)CCCC[SiH3]	33.6
CC(C)CO/C=C/[SiH3]	51.2
CC(=O)[SiH2]CC(C)C	34.3
CC(C)(C)[C@H]1O[C@@H]1[SiH3]	59.3
O[C@H]([SiH3])CC1CCC1	61.1
CC(=O)C[Si](C)(C)C	0.0
C[Si](C)(C)[C@H]1C[C@H]1O	27.6

## C10H14O3S (±0.6 kcal/mol)

isomer	relative enthalpy (kcal/mol)
CSC[C@H](O)[C@H](O)Oc1ccccc1	4.2
CC(=O)C[C@H](O)[C@H](O)Cc1cccs1	0.0
COc1ccc(C[C@](O)(S)OC)cc1	14.4